# Effects of one substituent (computed, gas phase, 298.15 K, ±2 kJ/mol)

## Bond dissociation enthalpy

| substituent | molecule | product | bond dissociation enthalpy (kJ/mol) |
| --- | --- | --- | --- |
| trifluoromethyl | FC(F)(F)C(Cl)CBr | FC(F)(F)C(Cl)[CH]Br + [H] | 410.6 |
| methylsulfonyl | CS(=O)(=O)C(Cl)CBr | CS(=O)(=O)C(Cl)[CH]Br + [H] | 413.1 |
| 4-cyanophenyl | N#Cc1ccc(C(Cl)CBr)cc1 | N#Cc1ccc(C(Cl)[CH]Br)cc1 + [H] | 414.2 |
| ethynyl | C#CC(Cl)CBr | C#CC(Cl)[CH]Br + [H] | 413.5 |
| isopropenyl | C=C(C)C(Cl)CBr | C=C(C)C(Cl)[CH]Br + [H] | 419.0 |
| H | ClCCBr | ClC[CH]Br + [H] | 413.5 |

## Deprotonation enthalpy

| substituent | molecule | product | deprotonation enthalpy (kJ/mol) |
| --- | --- | --- | --- |
| ethyl | CCCS(=O)(=O)NCC(C)C | CC[CH-]S(=O)(=O)NCC(C)C | 1543.4 |
| cyclopropyl | CC(C)CNS(=O)(=O)CC1CC1 | CC(C)CNS(=O)(=O)[CH-]C1CC1 | 1538.4 |
| carbamoyl | CC(C)CNS(=O)(=O)CC(N)=O | CC(C)CNS(=O)(=O)[CH-]C(N)=O | 1440.0 |
| carboxy | CC(C)CNS(=O)(=O)CC(=O)O | CC(C)CNS(=O)(=O)[CH-]C(=O)O | 1410.5 |
| dimethylamino | CC(C)CNS(=O)(=O)CN(C)C | CC(C)CNS(=O)(=O)[CH-]N(C)C | 1543.1 |
| chloro | CC(C)CNS(=O)(=O)CCl | CC(C)CNS(=O)(=O)[CH-]Cl | 1502.6 |
| acetamido | CC(=O)NCS(=O)(=O)NCC(C)C | CC(=O)N[CH-]S(=O)(=O)NCC(C)C | 1514.8 |
| hydroxymethyl | CC(C)CNS(=O)(=O)CCO | CC(C)CNS(=O)(=O)[CH-]CO | 1505.0 |
| ethynyl | C#CCS(=O)(=O)NCC(C)C | C#C[CH-]S(=O)(=O)NCC(C)C | 1463.3 |
| acetoxy | CC(=O)OCS(=O)(=O)NCC(C)C | CC(=O)O[CH-]S(=O)(=O)NCC(C)C | 1519.1 |
| methyl | CCS(=O)(=O)NCC(C)C | C[CH-]S(=O)(=O)NCC(C)C | 1548.8 |
| benzyl | CC(C)CNS(=O)(=O)CCc1ccccc1 | CC(C)CNS(=O)(=O)[CH-]Cc1ccccc1 | 1531.5 |